**Reaction enthalpies from bond strengths, calculated (gas phase, 298.15 K, bond dissociation enthalpies in kJ/mol, machine-learned potential, ±2 kJ/mol)**

CSc1ccc(C=O)o1 + OO → CSc1oc(C=O)cc1O + O
Broken: C-H in CSc1ccc(C=O)o1 503, O-O in OO 210
Formed: C-O in CSc1oc(C=O)cc1O 477, H-O in O 496
ΔH = 713 - 973 = -260 kJ/mol

CS(=O)(=O)c1cc(CN)nc(C(=O)O)c1 + C → CC(=O)O + CS(=O)(=O)c1ccnc(CN)c1
Broken: C-C in CS(=O)(=O)c1cc(CN)nc(C(=O)O)c1 424, C-H in C 438
Formed: C-C in CC(=O)O 392, C-H in CS(=O)(=O)c1ccnc(CN)c1 450
ΔH = 862 - 842 = 20 kJ/mol